Electron affinities of radicals, computed (isolated molecules, 298.15 K, machine-learned potential, ±0.7 kcal/mol):

radical,anion,electron affinity (kcal/mol)
[CH2]S(=O)(=O)c1nnnc2c3c(ncc12)CCCC3,[CH2-]S(=O)(=O)c1nnnc2c3c(ncc12)CCCC3,68.8